# Bonds broken and formed (calculated, gas phase, 298.15 K, bond dissociation enthalpies in kcal/mol, machine-learned potential, ±0.5 kcal/mol)

CN(CC=O)C(=O)CCl + water (O) -> CN(CC=O)C(=O)CO + hydrogen chloride (Cl); broken C-Cl in CN(CC=O)C(=O)CCl 78.3, O-H in water (O) 118.6; formed C-O in CN(CC=O)C(=O)CO 93.2, Cl-H in hydrogen chloride (Cl) 103.0; ΔH 196.9 - 196.2 = 0.7 kcal/mol